Computed proton affinities of N#Cc1ccc2nc(Cc3ccccc3)[nH]c2c1 (gas phase, 298.15 K, from a machine-learned potential, ±3 kJ/mol):

ion formed,atom,proton affinity (kJ/mol)
N#Cc1ccc2[nH+]c(Cc3ccccc3)[nH]c2c1,N,944.9
[NH+]#Cc1ccc2nc(Cc3ccccc3)[nH]c2c1,N,848.6